# Calculated geometry and vibrations (gas phase, Å, at the energy minimum)

## C#C[C@H]1C[C@@](C(F)F)([P@](C)CN)CC[C@H]1C(C)=O, C13H20F2NOP

38
C#C[C@H]1C[C@@](C(F)F)([P@](C)CN)CC[C@H]1C(C)=O
C 1.15 -0.19 2.08
H 1.80 0.64 2.36
H 2.52 -3.52 1.77
H -1.89 0.80 -2.24
H -2.15 -1.04 -0.31
H -3.73 2.03 -3.07
C -2.24 1.70 -1.71
C 0.37 0.44 -0.70
F 0.08 3.32 -0.41
C 1.80 -0.94 0.92
H -3.96 2.79 -1.66
C 2.05 -3.50 0.78
C 2.79 -1.42 -2.42
C -0.26 0.32 1.76
H -0.91 -0.54 1.67
H 3.19 -1.96 -3.25
C 1.15 -2.29 0.68
C -0.35 1.14 0.45
H 1.48 -4.41 0.62
H -0.37 3.04 1.51
H -0.63 0.93 2.59
O -0.03 -2.40 0.42
H 2.84 -3.41 0.04
F 1.50 2.55 1.05
C 0.18 2.54 0.71
H -3.75 -0.27 -0.50
P -2.20 1.40 0.11
H -1.56 2.52 -1.96
C 1.78 -0.07 -0.35
H 0.46 1.12 -1.55
H 1.09 -0.84 2.95
H 2.43 0.79 -0.15
C 2.35 -0.79 -1.49
H 2.85 -1.12 1.17
C -2.85 -0.31 0.11
H -0.22 -0.41 -1.02
N -3.64 1.93 -2.07
H -3.12 -0.62 1.12

Frequencies (harmonic, cm-1): 35, 59, 68, 73, 80, 100, 109, 142, 156, 162, 174, 184, 220, 232, 245, 249, 259, 264, 291, 305, 312, 321, 336, 394, 409, 439, 490, 497, 511, 528, 606, 632, 644, 654, 675, 689, 726, 781, 792, 815, 844, 875, 883, 893, 907, 941, 969, 971, 989, 1006, 1042, 1058, 1072, 1076, 1090, 1106, 1121, 1138, 1155, 1180, 1202, 1228, 1257, 1285, 1297, 1305, 1323, 1340, 1363, 1365, 1378, 1382, 1386, 1392, 1396, 1421, 1430, 1468, 1471, 1481, 1483, 1484, 1495, 1501, 1503, 1653, 1763, 2168, 3029, 3032, 3037, 3038, 3044, 3056, 3066, 3075, 3083, 3094, 3101, 3107, 3118, 3129, 3132, 3139, 3163, 3460, 3500, 3589
Zero-point energy: 826.5 kJ/mol
Entropy at 298.15 K (vibrations below 60 cm^-1 counted as 60): 606.0 J/(mol K)
Rotational constants (GHz): 0.531, 0.282, 0.256

## C#C[C@H]1C[C@H](C(N)=O)[C@H]2O[C@H](Cl)C[C@H](C(C)=O)[C@@]12Sc1cnsn1, C15H16ClN3O3S2

40
C#C[C@H]1C[C@H](C(N)=O)[C@H]2O[C@H](Cl)C[C@H](C(C)=O)[C@@]12Sc1cnsn1
H 4.38 1.62 0.54
O 0.34 -0.83 1.96
C 0.89 -1.65 -3.11
C 0.34 2.45 0.89
O 3.07 2.54 2.41
H -0.07 -1.73 -3.59
H 0.13 -2.29 -0.64
H 3.12 0.67 -0.17
N 1.83 -2.55 -3.31
N 3.43 1.29 0.56
H -4.01 -0.12 -2.18
H -1.42 2.24 -0.39
H -3.66 0.54 -0.55
C 1.26 -0.63 -2.19
C -2.24 -0.90 -1.30
C -0.38 0.33 -0.05
C 2.65 1.76 1.56
S 0.27 0.75 -1.73
Cl 1.62 -3.09 1.43
C -0.93 1.71 0.43
C -2.67 1.48 2.44
C 0.79 0.03 0.92
C -0.61 -2.16 0.15
H -2.04 -0.69 0.80
H -1.28 -3.01 0.10
S 3.10 -2.13 -2.39
H -2.72 1.06 -1.95
C -3.23 0.21 -1.50
C 0.08 -2.12 1.51
H 0.12 3.27 1.57
N 2.50 -0.77 -1.72
O -2.13 -1.81 -2.10
C 1.19 1.36 1.57
C -1.37 -0.85 -0.05
H 1.61 -0.47 0.41
H -0.50 -2.60 2.29
H 0.90 1.29 2.62
H -3.35 1.40 3.25
C -1.89 1.57 1.53
H 0.86 2.85 0.02

Frequencies (harmonic, cm-1): 31, 43, 50, 61, 75, 78, 87, 92, 98, 104, 124, 136, 149, 187, 204, 216, 232, 264, 272, 284, 296, 310, 330, 344, 372, 389, 414, 436, 475, 476, 480, 531, 537, 555, 576, 603, 614, 638, 643, 655, 663, 680, 691, 716, 719, 755, 811, 822, 829, 857, 877, 900, 908, 908, 942, 962, 967, 977, 992, 1027, 1029, 1057, 1065, 1090, 1109, 1123, 1144, 1153, 1165, 1181, 1197, 1213, 1223, 1245, 1286, 1288, 1298, 1303, 1316, 1322, 1327, 1344, 1362, 1370, 1388, 1393, 1399, 1403, 1426, 1467, 1478, 1487, 1492, 1499, 1655, 1753, 1762, 2170, 3034, 3043, 3049, 3080, 3094, 3095, 3100, 3119, 3134, 3145, 3150, 3158, 3237, 3457, 3556, 3704
Zero-point energy: 787.2 kJ/mol
Entropy at 298.15 K (vibrations below 60 cm^-1 counted as 60): 671.6 J/(mol K)
Rotational constants (GHz): 0.241, 0.206, 0.166

## C#C[C@H]1C[C@H](C(N)=O)[C@H]2O[C@H](Cl)C[C@@H](C(C)=O)[C@]12Sc1cnsn1, C15H16ClN3O3S2

40
C#C[C@H]1C[C@H](C(N)=O)[C@H]2O[C@H](Cl)C[C@@H](C(C)=O)[C@]12Sc1cnsn1
C 2.22 0.41 0.46
H 1.36 2.14 1.47
H 0.46 1.69 3.88
C 1.46 1.07 1.63
C -0.33 1.03 -3.51
C 1.55 -0.99 -1.54
C -1.86 -1.29 -1.30
N 1.54 2.00 -2.57
H 2.52 1.15 -0.28
C 2.11 0.84 2.99
H -2.82 0.83 0.08
N 0.42 1.09 -4.59
H -1.33 0.63 -3.54
C 0.08 0.43 1.56
C -0.16 0.08 0.09
S 1.84 1.76 -4.14
C 0.32 1.54 -2.34
H 1.70 1.15 4.95
H -1.69 -2.87 -2.72
C 1.21 -0.58 -0.18
S -0.41 1.71 -0.75
H 0.10 -0.51 2.11
H 1.20 -1.49 0.42
H -2.92 1.29 2.44
H -1.19 -1.68 0.69
C -1.42 -0.80 0.08
O -2.54 -0.59 -2.02
H 2.16 -1.73 -3.60
H -3.44 -0.62 0.86
H 3.10 -0.11 0.82
O 3.16 0.24 3.14
Cl -2.20 -0.74 3.35
C -2.18 0.58 2.09
N 1.40 1.37 4.02
C -2.56 -0.00 0.74
C 1.88 -1.39 -2.63
H -0.38 -2.83 -1.51
H -1.98 -3.39 -1.05
C -1.45 -2.68 -1.68
O -0.95 1.24 2.11

Frequencies (harmonic, cm-1): 36, 40, 46, 60, 70, 84, 86, 106, 107, 116, 136, 138, 163, 172, 175, 197, 247, 271, 288, 294, 306, 315, 362, 370, 374, 390, 399, 450, 462, 469, 507, 532, 534, 550, 572, 591, 602, 620, 633, 642, 652, 665, 672, 699, 715, 732, 776, 803, 816, 853, 897, 907, 928, 932, 961, 964, 974, 985, 1013, 1037, 1040, 1077, 1086, 1110, 1114, 1127, 1144, 1155, 1169, 1179, 1193, 1202, 1240, 1256, 1279, 1287, 1290, 1295, 1321, 1328, 1338, 1343, 1365, 1384, 1389, 1395, 1406, 1410, 1420, 1468, 1473, 1478, 1485, 1503, 1636, 1767, 1768, 2170, 2992, 3004, 3026, 3040, 3072, 3086, 3094, 3117, 3124, 3150, 3152, 3165, 3240, 3453, 3582, 3720
Zero-point energy: 787.1 kJ/mol
Entropy at 298.15 K (vibrations below 60 cm^-1 counted as 60): 669.1 J/(mol K)
Rotational constants (GHz): 0.308, 0.165, 0.132

## C#C[C@H]1C[C@H](C(N)=O)[C@@H]2O[C@H](Cl)C[C@H](C(C)=O)[C@]12Sc1cnsn1, C15H16ClN3O3S2

40
C#C[C@H]1C[C@H](C(N)=O)[C@@H]2O[C@H](Cl)C[C@H](C(C)=O)[C@]12Sc1cnsn1
H -2.90 -0.68 -2.37
C -0.59 0.12 2.70
H 1.41 -0.33 -1.80
H 0.76 1.81 -2.16
Cl -1.89 2.53 -2.96
C -0.75 -0.23 4.08
H -1.88 0.00 0.30
C 0.14 -2.06 -1.48
H 4.24 -2.40 0.47
S -2.20 1.60 3.66
H 0.29 1.91 0.85
H 0.51 -3.06 -1.29
H 0.00 -1.95 -2.55
C 1.12 -0.97 -0.97
C 2.35 -1.52 -0.40
C -1.25 1.77 -1.49
C -1.15 -0.32 -0.44
O -2.55 -3.64 -1.36
O -1.38 0.38 -1.67
H -3.89 -2.07 -2.72
H -0.23 -1.03 4.58
C -2.37 -2.44 -1.45
H 2.69 0.96 2.01
N -1.35 1.14 2.33
C 2.89 1.82 1.37
H 0.32 3.20 -1.18
O 2.90 1.60 -1.00
H -1.88 2.10 -0.66
C 3.35 -1.99 0.07
N -3.18 -1.62 -2.17
C 0.20 2.12 -1.28
C 0.73 1.42 -0.03
S 0.54 -0.77 1.70
H -1.14 -2.32 0.22
N -1.61 0.52 4.72
H 2.44 2.69 1.85
C -1.18 -1.81 -0.74
C 2.25 1.60 0.02
C 0.31 -0.07 0.02
H 3.95 1.97 1.25

Frequencies (harmonic, cm-1): 21, 27, 32, 41, 55, 63, 71, 101, 104, 111, 122, 133, 141, 158, 191, 209, 220, 244, 249, 271, 274, 310, 316, 345, 370, 392, 431, 454, 462, 488, 509, 516, 522, 544, 560, 608, 618, 637, 645, 662, 665, 672, 702, 708, 713, 759, 806, 817, 832, 869, 885, 889, 899, 946, 952, 958, 968, 985, 996, 1012, 1031, 1063, 1079, 1099, 1112, 1125, 1135, 1146, 1158, 1164, 1188, 1200, 1230, 1275, 1284, 1294, 1310, 1318, 1332, 1338, 1343, 1348, 1351, 1374, 1375, 1387, 1397, 1401, 1419, 1470, 1480, 1489, 1497, 1504, 1622, 1754, 1768, 2172, 3041, 3051, 3070, 3074, 3084, 3088, 3090, 3099, 3114, 3128, 3147, 3164, 3222, 3460, 3572, 3714
Zero-point energy: 786.0 kJ/mol
Entropy at 298.15 K (vibrations below 60 cm^-1 counted as 60): 681.9 J/(mol K)
Rotational constants (GHz): 0.210, 0.170, 0.159